Distorted molecules, calculated positions (Å) and forces (meV/Å, ±9). Atoms in the order of the SMILES, hydrogens last

[SiH3]C1=C[C@@H]1C1CCC1

Energy above the relaxed shape: 7328 meV

Si1: at (-1.730, 1.682, 1.659); force (88, 1410, -3716)
C2: at (-1.626, 0.379, 0.225); force (-5037, -1823, 6151)
C3: at (-2.159, -0.923, -0.007); force (4852, 6930, -643)
C4: at (-1.079, -0.214, -0.870); force (1127, 774, -5808)
C5: at (0.427, -0.528, -0.919); force (-11042, -10081, -2898)
C6: at (0.907, -1.103, 0.304); force (7874, -180, -9716)
C7: at (2.330, -0.502, -0.310); force (-638, -5194, -2088)
C8: at (1.401, 0.306, -1.180); force (3471, 3943, 6442)
H9: at (-2.760, 1.442, 2.703); force (457, -122, -181)
H10: at (-2.046, 3.094, 0.780); force (213, -1865, 1517)
H11: at (-0.291, 1.836, 1.945); force (-166, -13, 765)
H12: at (-2.778, -1.717, 0.027); force (-1780, -2146, 334)
H13: at (-1.417, 0.378, -1.853); force (639, -1578, 1317)
H14: at (0.356, -1.461, -1.730); force (687, 1936, 1551)
H15: at (0.547, -0.861, 1.074); force (-4409, 5123, 11134)
H16: at (0.882, -2.062, 0.392); force (21, -6202, -160)
H17: at (3.122, -1.418, -0.952); force (-2807, 2814, 1971)
H18: at (2.866, -0.070, 0.393); force (2967, 2257, 2873)
H19: at (1.062, 1.143, -0.617); force (829, 1978, 53)
H20: at (1.692, 0.396, -2.044); force (2652, 2039, -8894)

C/C(=C/c1ccccc1)[N+](=O)[O-]

Energy above the relaxed shape: 374 meV

C1: at (2.519, -0.234, -2.223); force (336, 698, -1067)
C2: at (1.376, 0.077, -1.355); force (-1184, -534, 164)
C3: at (0.991, -0.600, -0.257); force (-1360, 2275, -992)
C4: at (-0.207, -0.361, 0.576); force (1421, -320, 977)
C5: at (-1.410, 0.054, 0.065); force (-502, -434, -904)
C6: at (-2.496, 0.210, 0.898); force (-793, 118, 543)
C7: at (-2.379, 0.015, 2.260); force (-608, 366, 534)
C8: at (-1.140, -0.338, 2.787); force (-910, -135, 2688)
C9: at (-0.073, -0.557, 1.984); force (47, 280, -2144)
N10: at (0.525, 1.148, -1.903); force (66, 2664, 2150)
O11: at (0.043, 1.028, -3.003); force (-156, -410, -566)
O12: at (0.400, 2.195, -1.185); force (300, -2185, -1330)
H13: at (3.111, -0.995, -1.779); force (535, -641, 376)
H14: at (2.239, -0.553, -3.240); force (-199, 68, 504)
H15: at (3.135, 0.660, -2.360); force (49, -83, 74)
H16: at (1.676, -1.298, 0.061); force (1314, -1657, 783)
H17: at (-1.558, 0.109, -1.006); force (67, 213, 45)
H18: at (-3.478, 0.464, 0.533); force (19, 96, -386)
H19: at (-3.266, 0.175, 2.907); force (854, -218, -464)
H20: at (-1.047, -0.462, 3.905); force (-44, 109, -1404)
H21: at (0.872, -0.842, 2.362); force (752, -270, 419)